Effects of one substituent (computed, isolated molecules, 298.15 K, from a machine-learned potential, ±2 kJ/mol):

Bond dissociation enthalpy

{"substituent": "benzyl", "molecule": "C#Cc1c[nH]c2cc(Cc3ccccc3)ccc12", "product": "C#Cc1c[nH]c2cc(Cc3ccccc3)c[c]c12 + [H]", "bond_dissociation_enthalpy_kj_per_mol": 477}
{"substituent": "aminomethyl", "molecule": "C#Cc1c[nH]c2cc(CN)ccc12", "product": "C#Cc1c[nH]c2cc(CN)c[c]c12 + [H]", "bond_dissociation_enthalpy_kj_per_mol": 477}
{"substituent": "vinyl", "molecule": "C#Cc1c[nH]c2cc(C=C)ccc12", "product": "C#Cc1c[nH]c2cc(C=C)c[c]c12 + [H]", "bond_dissociation_enthalpy_kj_per_mol": 477}
{"substituent": "hydroxymethyl", "molecule": "C#Cc1c[nH]c2cc(CO)ccc12", "product": "C#Cc1c[nH]c2cc(CO)c[c]c12 + [H]", "bond_dissociation_enthalpy_kj_per_mol": 477}
{"substituent": "methoxy", "molecule": "C#Cc1c[nH]c2cc(OC)ccc12", "product": "C#Cc1c[nH]c2cc(OC)c[c]c12 + [H]", "bond_dissociation_enthalpy_kj_per_mol": 477}
{"substituent": "acetyl", "molecule": "C#Cc1c[nH]c2cc(C(C)=O)ccc12", "product": "C#Cc1c[nH]c2cc(C(C)=O)c[c]c12 + [H]", "bond_dissociation_enthalpy_kj_per_mol": 478}
{"substituent": "methoxycarbonyl", "molecule": "C#Cc1c[nH]c2cc(C(=O)OC)ccc12", "product": "C#Cc1c[nH]c2cc(C(=O)OC)c[c]c12 + [H]", "bond_dissociation_enthalpy_kj_per_mol": 478}
{"substituent": "methylsulfonyl", "molecule": "C#Cc1c[nH]c2cc(S(C)(=O)=O)ccc12", "product": "C#Cc1c[nH]c2cc(S(C)(=O)=O)c[c]c12 + [H]", "bond_dissociation_enthalpy_kj_per_mol": 479}

Deprotonation enthalpy

{"substituent": "acetyl", "molecule": "CC(=O)CC(=O)Nc1cccc(CN)c1", "product": "CC(=O)[CH-]C(=O)Nc1cccc(CN)c1", "deprotonation_enthalpy_kj_per_mol": 1385}
{"substituent": "ethynyl", "molecule": "C#CCC(=O)Nc1cccc(CN)c1", "product": "C#C[CH-]C(=O)Nc1cccc(CN)c1", "deprotonation_enthalpy_kj_per_mol": 1451}
{"substituent": "mercapto", "molecule": "NCc1cccc(NC(=O)CS)c1", "product": "NCc1cccc(NC(=O)[CH-]S)c1", "deprotonation_enthalpy_kj_per_mol": 1477}
{"substituent": "hydroxymethyl", "molecule": "NCc1cccc(NC(=O)CCO)c1", "product": "NCc1cccc(NC(=O)[CH-]CO)c1", "deprotonation_enthalpy_kj_per_mol": 1501}
{"substituent": "cyclopropyl", "molecule": "NCc1cccc(NC(=O)CC2CC2)c1", "product": "NCc1cccc(NC(=O)[CH-]C2CC2)c1", "deprotonation_enthalpy_kj_per_mol": 1523}
{"substituent": "hydroxy", "molecule": "NCc1cccc(NC(=O)CO)c1", "product": "NCc1cccc(NC(=O)[CH-]O)c1", "deprotonation_enthalpy_kj_per_mol": 1523}
{"substituent": "ethyl", "molecule": "CCCC(=O)Nc1cccc(CN)c1", "product": "CC[CH-]C(=O)Nc1cccc(CN)c1", "deprotonation_enthalpy_kj_per_mol": 1526}
{"substituent": "dimethylamino", "molecule": "CN(C)CC(=O)Nc1cccc(CN)c1", "product": "CN(C)[CH-]C(=O)Nc1cccc(CN)c1", "deprotonation_enthalpy_kj_per_mol": 1527}